Calculated effects of one substituent (isolated molecules, 298.15 K, ±0.02 eV):

**Bond dissociation enthalpy**

substituent: molecule; product; bond dissociation enthalpy (eV)
ethynyl: C#CCC(O)CC=O; C#C[CH2] + O=CC[CH]O; 3.318
acetamido: CC(=O)NCC(O)CC=O; [CH2]NC(C)=O + O=CC[CH]O; 3.596
methylsulfonyl: CS(=O)(=O)CC(O)CC=O; [CH2]S(C)(=O)=O + O=CC[CH]O; 3.941
dimethylamino: CN(C)CC(O)CC=O; [CH2]N(C)C + O=CC[CH]O; 3.423
benzyl: O=CCC(O)CCc1ccccc1; O=CC[CH]O + [CH2]Cc1ccccc1; 3.821
H: CC(O)CC=O; [CH3] + O=CC[CH]O; 3.786
fluoro: O=CCC(O)CF; O=CC[CH]O + [CH2]F; 3.832

**Deprotonation enthalpy**

substituent: molecule; product; deprotonation enthalpy (eV)
acetoxy: CC(=O)OC(O)C(=O)OCCN; CC(=O)O[C-](O)C(=O)OCCN; 15.989
carboxy: NCCOC(=O)C(O)C(=O)O; NCCOC(=O)[C-](O)C(=O)O; 14.806
phenyl: NCCOC(=O)C(O)c1ccccc1; NCCOC(=O)[C-](O)c1ccccc1; 15.219
ethynyl: C#CC(O)C(=O)OCCN; C#C[C-](O)C(=O)OCCN; 15.133
cyano: N#CC(O)C(=O)OCCN; N#C[C-](O)C(=O)OCCN; 14.689
acetamido: CC(=O)NC(O)C(=O)OCCN; CC(=O)N[C-](O)C(=O)OCCN; 15.635
isopropyl: CC(C)C(O)C(=O)OCCN; CC(C)[C-](O)C(=O)OCCN; 15.937
amino: NCCOC(=O)C(N)O; NCCOC(=O)[C-](N)O; 16.041
hydroxy: NCCOC(=O)C(O)O; NCCOC(=O)[C-](O)O; 16.137
methylsulfonyl: CS(=O)(=O)C(O)C(=O)OCCN; CS(=O)(=O)[C-](O)C(=O)OCCN; 15.035
cyclopropyl: NCCOC(=O)C(O)C1CC1; NCCOC(=O)[C-](O)C1CC1; 15.816
H: NCCOC(=O)CO; NCCOC(=O)[CH-]O; 15.969
benzyl: NCCOC(=O)C(O)Cc1ccccc1; NCCOC(=O)[C-](O)Cc1ccccc1; 15.760
fluoro: NCCOC(=O)C(O)F; NCCOC(=O)[C-](O)F; 16.224
nitro: NCCOC(=O)C(O)[N+](=O)[O-]; NCCOC(=O)[C-](O)[N+](=O)[O-]; 14.504
aminomethyl: NCCOC(=O)C(O)CN; NCCOC(=O)[C-](O)CN; 15.796
ethyl: CCC(O)C(=O)OCCN; CC[C-](O)C(=O)OCCN; 15.896
methylthio: CSC(O)C(=O)OCCN; CS[C-](O)C(=O)OCCN; 15.560
dimethylamino: CN(C)C(O)C(=O)OCCN; CN(C)[C-](O)C(=O)OCCN; 16.003
methoxy: COC(O)C(=O)OCCN; CO[C-](O)C(=O)OCCN; 16.082

**Proton affinity**

substituent: molecule; product; proton affinity (eV)
phenyl: Oc1cc(-c2ccccc2)no1; Oc1cc(-c2ccccc2)[nH+]o1; 9.277
nitro: O=[N+]([O-])c1cc(O)on1; O=[N+]([O-])c1cc(O)o[nH+]1; 8.271
vinyl: C=Cc1cc(O)on1; C=Cc1cc(O)o[nH+]1; 9.115
methoxycarbonyl: COC(=O)c1cc(O)on1; COC(=O)c1cc(O)o[nH+]1; 8.952
carbamoyl: NC(=O)c1cc(O)on1; NC(=O)c1cc(O)o[nH+]1; 8.805
acetamido: CC(=O)Nc1cc(O)on1; CC(=O)Nc1cc(O)o[nH+]1; 9.426
acetoxy: CC(=O)Oc1cc(O)on1; CC(=O)Oc1cc(O)o[nH+]1; 9.241
isopropyl: CC(C)c1cc(O)on1; CC(C)c1cc(O)o[nH+]1; 9.240
carboxy: O=C(O)c1cc(O)on1; O=C(O)c1cc(O)o[nH+]1; 8.775
cyano: N#Cc1cc(O)on1; N#Cc1cc(O)o[nH+]1; 8.290
ethynyl: C#Cc1cc(O)on1; C#Cc1cc(O)o[nH+]1; 8.940
chloro: Oc1cc(Cl)no1; Oc1cc(Cl)[nH+]o1; 8.725
hydroxy: Oc1cc(O)on1; Oc1cc(O)o[nH+]1; 8.942
fluoro: Oc1cc(F)no1; Oc1cc(F)[nH+]o1; 8.571
H: Oc1ccno1; Oc1cc[nH+]o1; 8.890
amino: Nc1cc(O)on1; Nc1cc(O)o[nH+]1; 9.345
benzyl: Oc1cc(Cc2ccccc2)no1; Oc1cc(Cc2ccccc2)[nH+]o1; 9.356
methoxy: COc1cc(O)on1; COc1cc(O)o[nH+]1; 9.146
tert-butyl: CC(C)(C)c1cc(O)on1; CC(C)(C)c1cc(O)o[nH+]1; 9.349
cyclopropyl: Oc1cc(C2CC2)no1; Oc1cc(C2CC2)[nH+]o1; 9.290